Bond strengths of Cc1ccc(-c2c[nH]c3ccccc23)cc1 (calculated, gas phase, 298.15 K, ±3 kJ/mol)

bond: radicals formed; bond dissociation enthalpy (kJ/mol)
- N-H: Cc1ccc(C2=C[N]c3ccccc32)cc1 + [H]; 365
- C-H: [CH2]c1ccc(-c2c[nH]c3ccccc23)cc1 + [H]; 370
- C-C: [CH3] + [c]1ccc(-c2c[nH]c3ccccc23)cc1; 432
- C-H: Cc1c[c]c(-c2c[nH]c3ccccc23)cc1 + [H]; 469
- C-H: Cc1[c]cc(-c2c[nH]c3ccccc23)cc1 + [H]; 470
- C-H: Cc1ccc(-c2c[nH]c3ccc[c]c23)cc1 + [H]; 471
- C-H: Cc1ccc(-c2c[nH]c3c[c]ccc23)cc1 + [H]; 472
- C-H: Cc1ccc(-c2c[nH]c3cc[c]cc23)cc1 + [H]; 473
- C-H: Cc1ccc(-c2c[nH]c3[c]cccc23)cc1 + [H]; 474
- C-H: Cc1ccc(-c2[c][nH]c3ccccc23)cc1 + [H]; 498
- C-C: Cc1cc[c]cc1 + [c]1c[nH]c2ccccc12; 526